Conformers, calculated (gas phase, atoms numbered as in the SMILES, hydrogens last, ±0.1 kcal/mol)

COC(=O)c1ccc(OC(F)(F)F)cc1:

| conformer | shape | ΔE (kcal/mol) |
| --- | --- | --- |
| 1 | C1-O2-C3-O4 0°; O2-C3-C5-C6 -180°; C7-C8-O9-C10 -179°; C8-O9-C10-F11 60° | 0.00 |
| 2 | C1-O2-C3-O4 0°; O2-C3-C5-C6 -180°; C7-C8-O9-C10 0°; C8-O9-C10-F11 -61° | 0.02 |
| 3 | C1-O2-C3-O4 0°; O2-C3-C5-C6 -179°; C7-C8-O9-C10 -56°; C8-O9-C10-F11 -167° | 0.47 |

COC(=O)c1ccc(SC)cc1:

| conformer | shape | ΔE (kcal/mol) |
| --- | --- | --- |
| 1 | C1-O2-C3-O4 0°; O2-C3-C5-C6 -178°; C7-C8-S9-C10 1° | 0.00 |
| 2 | C1-O2-C3-O4 0°; O2-C3-C5-C6 179°; C7-C8-S9-C10 179° | 0.05 |

COCc1ccc(-c2cccs2)cc1:

| conformer | shape | ΔE (kcal/mol) |
| --- | --- | --- |
| 1 | C1-O2-C3-C4 69°; O2-C3-C4-C5 -139°; C6-C7-C8-C9 149° | 0.00 |
| 2 | C1-O2-C3-C4 -67°; O2-C3-C4-C5 127°; C6-C7-C8-C9 151° | 0.01 |
| 3 | C1-O2-C3-C4 -177°; O2-C3-C4-C5 -156°; C6-C7-C8-C9 152° | 0.50 |

COCc1ccc(Cl)cc1:

| conformer | shape | ΔE (kcal/mol) |
| --- | --- | --- |
| 1 | C1-O2-C3-C4 69°; O2-C3-C4-C5 -134° | 0.00 |
| 2 | C1-O2-C3-C4 178°; O2-C3-C4-C5 145° | 0.46 |

COOc1ccc(S)cc1:

| conformer | shape | ΔE (kcal/mol) |
| --- | --- | --- |
| 1 | C1-O2-O3-C4 101°; O2-O3-C4-C5 4°; C6-C7-S8-H16 64° | 0.00 |
| 2 | C1-O2-O3-C4 -101°; O2-O3-C4-C5 -6°; C6-C7-S8-H16 29° | 0.11 |

COP(=O)(OC)c1ccc(C(C)C)cc1:

| conformer | shape | ΔE (kcal/mol) |
| --- | --- | --- |
| 1 | C1-O2-P3-O4 45°; O2-P3-O5-C6 -73°; O2-P3-C7-C8 127°; C9-C10-C11-C12 117° | 0.00 |
| 2 | C1-O2-P3-O4 45°; O2-P3-O5-C6 -75°; O2-P3-C7-C8 135°; C9-C10-C11-C12 -62° | 0.04 |
| 3 | C1-O2-P3-O4 51°; O2-P3-O5-C6 -175°; O2-P3-C7-C8 129°; C9-C10-C11-C12 118° | 0.39 |
| 4 | C1-O2-P3-O4 47°; O2-P3-O5-C6 51°; O2-P3-C7-C8 -25°; C9-C10-C11-C12 124° | 1.88 |